## Electron affinities of radicals, calculated (gas phase, 298.15 K, ±0.5 kcal/mol)

radical          anion             electron affinity (kcal/mol)
COCCP([O])(=O)O  COCCP(=O)([O-])O  96.6
N#C[CH]N=CCC=O   N#C[CH-]N=CCC=O   50.1
N#CCN=C[CH]C=O   N#CCN=C[CH-]C=O   68.1
[O]CC1CCCC1O     [O-]CC1CCCC1O     59.6
[O]C1CCCC1CO     [O-]C1CCCC1CO     60.8